## Conformers, computed (isolated molecules, atoms numbered as in the SMILES, hydrogens last, ±0.4 kJ/mol)

### CC(=O)N[C@@H]1CC[C@@H]2O[C@H]2C1

{"conformer": "1", "shape": "C1-C2-N4-C5 175°; C2-N4-C5-C6 -80°", "relative_energy_kj_per_mol": 0.00}
{"conformer": "2", "shape": "C1-C2-N4-C5 -178°; C2-N4-C5-C6 68°", "relative_energy_kj_per_mol": 0.99}
{"conformer": "3", "shape": "C1-C2-N4-C5 -10°; C2-N4-C5-C6 -92°", "relative_energy_kj_per_mol": 12.49}
{"conformer": "4", "shape": "C1-C2-N4-C5 11°; C2-N4-C5-C6 -153°", "relative_energy_kj_per_mol": 12.75}
{"conformer": "5", "shape": "C1-C2-N4-C5 -2°; C2-N4-C5-C6 68°", "relative_energy_kj_per_mol": 22.54}

### CC(=O)N[C@@H]1CC[C@H]2O[C@H]2C1

{"conformer": "1", "shape": "C1-C2-N4-C5 176°; C2-N4-C5-C6 -75°", "relative_energy_kj_per_mol": 0.00}
{"conformer": "2", "shape": "C1-C2-N4-C5 179°; C2-N4-C5-C6 -161°", "relative_energy_kj_per_mol": 0.01}
{"conformer": "3", "shape": "C1-C2-N4-C5 -175°; C2-N4-C5-C6 -159°", "relative_energy_kj_per_mol": 1.52}
{"conformer": "4", "shape": "C1-C2-N4-C5 178°; C2-N4-C5-C6 63°", "relative_energy_kj_per_mol": 1.64}
{"conformer": "5", "shape": "C1-C2-N4-C5 -14°; C2-N4-C5-C6 -84°", "relative_energy_kj_per_mol": 7.87}

### CS(=O)(=O)CS(=O)(=O)O

{"conformer": "1", "shape": "C1-S2-C5-S6 -77°; S2-C5-S6-O7 53°; C5-S6-O9-H15 57°; hydrogen bond O9-H···O3 1.85 Å", "relative_energy_kj_per_mol": 0.00}
{"conformer": "2", "shape": "C1-S2-C5-S6 -156°; S2-C5-S6-O7 176°; C5-S6-O9-H15 -61°; hydrogen bond O9-H···O3 1.88 Å", "relative_energy_kj_per_mol": 18.70}
{"conformer": "3", "shape": "C1-S2-C5-S6 -91°; S2-C5-S6-O7 -82°; C5-S6-O9-H15 -71°; hydrogen bond O9-H···O3 2.01 Å", "relative_energy_kj_per_mol": 21.42}
{"conformer": "4", "shape": "C1-S2-C5-S6 63°; S2-C5-S6-O7 -97°; C5-S6-O9-H15 42°; hydrogen bond O9-H···O4 1.95 Å", "relative_energy_kj_per_mol": 23.79}
{"conformer": "5", "shape": "C1-S2-C5-S6 72°; S2-C5-S6-O7 -58°; C5-S6-O9-H15 -108°", "relative_energy_kj_per_mol": 28.89}

### O=C(NCc1cc2c(cn1)CC2)c1nnsn1

{"conformer": "1", "shape": "O1-C2-N3-C4 0°; C2-N3-C4-C5 -180°; N3-C4-C5-C6 180°; O1-C2-C13-N14 180°", "relative_energy_kj_per_mol": 0.00}
{"conformer": "2", "shape": "O1-C2-N3-C4 -7°; C2-N3-C4-C5 -84°; N3-C4-C5-C6 96°; O1-C2-C13-N14 175°", "relative_energy_kj_per_mol": 3.01}
{"conformer": "3", "shape": "O1-C2-N3-C4 0°; C2-N3-C4-C5 180°; N3-C4-C5-C6 -180°; O1-C2-C13-N14 0°", "relative_energy_kj_per_mol": 3.35}

### C1C[C@@H]2[C@@H](CN1)C[C@@H]1CCN[C@@H]12

{"conformer": "1", "shape": "C12 on C3 equatorial; C7 on C4 equatorial", "relative_energy_kj_per_mol": 0.00}
{"conformer": "2", "shape": "differs in other angles", "relative_energy_kj_per_mol": 18.30}
{"conformer": "3", "shape": "differs in other angles", "relative_energy_kj_per_mol": 23.51}

### C1C[C@@H]2[C@@H](CN1)C[C@H]1CCN[C@H]12

{"conformer": "1", "shape": "C12 on C3 equatorial; C7 on C4 equatorial", "relative_energy_kj_per_mol": 0.00}
{"conformer": "2", "shape": "C12 on C3 equatorial; C7 on C4 equatorial", "relative_energy_kj_per_mol": 4.50}
{"conformer": "3", "shape": "differs in other angles", "relative_energy_kj_per_mol": 23.36}
{"conformer": "4", "shape": "differs in other angles", "relative_energy_kj_per_mol": 28.22}
{"conformer": "5", "shape": "differs in other angles", "relative_energy_kj_per_mol": 29.12}